## Bond dissociation enthalpies (computed, isolated molecules, 298.15 K, ±0.7 kcal/mol)

### OCCC(CNC1CCSc2ccccc21)Sc1nn[nH]n1

bond: radicals formed; bond dissociation enthalpy (kcal/mol)
- C-H: OCCC(CNC1CCSc2cc[c]cc21)Sc1nn[nH]n1 + [H]; 113.5
- C-H: OCCC(CNC1CCSc2[c]cccc21)Sc1nn[nH]n1 + [H]; 112.9
- C-H: OCCC(CNC1CCSc2c[c]ccc21)Sc1nn[nH]n1 + [H]; 112.6
- C-H: OCCC(CNC1CCSc2ccc[c]c21)Sc1nn[nH]n1 + [H]; 111.4
- O-H: [O]CCC(CNC1CCSc2ccccc21)Sc1nn[nH]n1 + [H]; 104.3
- C-H: OCCC(CNC1[CH]CSc2ccccc21)Sc1nn[nH]n1 + [H]; 100.8
- C-S: OCCC([S])CNC1CCSc2ccccc21 + [c]1nn[nH]n1; 100.0
- N-H: OCCC(CNC1CCSc2ccccc21)SC1=N[N]N=N1 + [H]; 99.9
- C-H: OC[CH]C(CNC1CCSc2ccccc21)Sc1nn[nH]n1 + [H]; 99.7
- C-H: O[CH]CC(CNC1CCSc2ccccc21)Sc1nn[nH]n1 + [H]; 98.8
- N-H: OCCC(C[N]C1CCSc2ccccc21)Sc1nn[nH]n1 + [H]; 94.9
- C-O: [OH] + [CH2]CC(CNC1CCSc2ccccc21)Sc1nn[nH]n1; 94.6
- C-H: OCC[C](CNC1CCSc2ccccc21)Sc1nn[nH]n1 + [H]; 94.3
- C-H: OCCC(CNC1C[CH]Sc2ccccc21)Sc1nn[nH]n1 + [H]; 91.6
- C-H: OCCC([CH]NC1CCSc2ccccc21)Sc1nn[nH]n1 + [H]; 89.9
- C-C: [CH2]O + [CH2]C(CNC1CCSc2ccccc21)Sc1nn[nH]n1; 86.2
- C-C: [CH2]CO + [CH](CNC1CCSc2ccccc21)Sc1nn[nH]n1; 85.5
- C-N: [CH2]C(CCO)Sc1nn[nH]n1 + [NH]C1CCSc2ccccc21; 83.5
- C-H: OCCC(CN[C]1CCSc2ccccc21)Sc1nn[nH]n1 + [H]; 83.1
- C-C: OCC[CH]Sc1nn[nH]n1 + [CH2]NC1CCSc2ccccc21; 79.3
- C-S: OCC[CH]CNC1CCSc2ccccc21 + [S]c1nn[nH]n1; 75.8
- C-N: [NH]CC(CCO)Sc1nn[nH]n1 + [CH]1CCSc2ccccc21; 72.1

### OCCC(CO)CC1CCC(F)CC1

- C-F: OCCC(CO)CC1CC[CH]CC1 + [F]; 115.5
- O-H: [O]CCC(CO)CC1CCC(F)CC1 + [H]; 105.6
- O-H: [O]CC(CCO)CC1CCC(F)CC1 + [H]; 105.4
- C-H: OCCC(CO)CC1C[CH]C(F)CC1 + [H]; 100.2
- C-H: OCCC(CO)CC1[CH]CC(F)CC1 + [H]; 99.1
- C-H: OCCC([CH]C1CCC(F)CC1)CO + [H]; 98.5
- C-H: OCCC(CO)CC1CC[C](F)CC1 + [H]; 98.4
- C-H: OC[CH]C(CO)CC1CCC(F)CC1 + [H]; 98.0
- C-H: OCCC(CO)C[C]1CCC(F)CC1 + [H]; 96.8
- C-O: [CH2]C(CCO)CC1CCC(F)CC1 + [OH]; 95.9
- C-H: OCC[C](CO)CC1CCC(F)CC1 + [H]; 95.3
- C-O: [OH] + [CH2]CC(CO)CC1CCC(F)CC1; 95.2
- C-H: O[CH]C(CCO)CC1CCC(F)CC1 + [H]; 93.9
- C-H: O[CH]CC(CO)CC1CCC(F)CC1 + [H]; 93.8
- C-C: [CH2]CO + OC[CH]CC1CCC(F)CC1; 88.9
- C-C: [CH2]C(CO)CCO + FC1CC[CH]CC1; 87.8
- C-C: [CH2]O + [CH2]C(CO)CC1CCC(F)CC1; 87.0
- C-C: OC[CH]CCO + [CH2]C1CCC(F)CC1; 86.7
- C-C: OCC[CH]CC1CCC(F)CC1 + [CH2]O; 86.5